Computed conformers (gas phase, atoms numbered as in the SMILES, hydrogens last, machine-learned potential, ±0.004 eV)

Cc1ccc(C/C=C\N)cc1

{"conformer": "1", "shape": "C4-C5-C6-C7 -134°; C5-C6-C7-C8 58°; C7-C8-N9-H21 -157°", "delta_e_ev": 0.000}
{"conformer": "2", "shape": "C4-C5-C6-C7 131°; C5-C6-C7-C8 -59°; C7-C8-N9-H21 27°", "delta_e_ev": 0.002}
{"conformer": "3", "shape": "C4-C5-C6-C7 132°; C5-C6-C7-C8 96°; C7-C8-N9-H21 149°", "delta_e_ev": 0.022}
{"conformer": "4", "shape": "C4-C5-C6-C7 130°; C5-C6-C7-C8 132°; C7-C8-N9-H21 -20°", "delta_e_ev": 0.040}

Cc1ccc(C/C=C/Oc2ccccc2)cc1

{"conformer": "1", "shape": "C4-C5-C6-C7 -92°; C5-C6-C7-C8 5°; C7-C8-O9-C10 147°; C8-O9-C10-C11 -22°", "delta_e_ev": 0.000}
{"conformer": "2", "shape": "C4-C5-C6-C7 89°; C5-C6-C7-C8 5°; C7-C8-O9-C10 149°; C8-O9-C10-C11 159°", "delta_e_ev": 0.001}
{"conformer": "3", "shape": "C4-C5-C6-C7 76°; C5-C6-C7-C8 -121°; C7-C8-O9-C10 -141°; C8-O9-C10-C11 -161°", "delta_e_ev": 0.023}
{"conformer": "4", "shape": "C4-C5-C6-C7 -55°; C5-C6-C7-C8 120°; C7-C8-O9-C10 1°; C8-O9-C10-C11 -90°", "delta_e_ev": 0.044}
{"conformer": "5", "shape": "C4-C5-C6-C7 -89°; C5-C6-C7-C8 0°; C7-C8-O9-C10 2°; C8-O9-C10-C11 -96°", "delta_e_ev": 0.055}

Cc1ccc(C/C=C\c2ccc(C#N)cc2)cc1

{"conformer": "1", "shape": "C4-C5-C6-C7 163°; C5-C6-C7-C8 104°; C7-C8-C9-C10 -38°", "delta_e_ev": 0.000}
{"conformer": "2", "shape": "C4-C5-C6-C7 110°; C5-C6-C7-C8 130°; C7-C8-C9-C10 42°", "delta_e_ev": 0.026}
{"conformer": "3", "shape": "C4-C5-C6-C7 -66°; C5-C6-C7-C8 125°; C7-C8-C9-C10 44°", "delta_e_ev": 0.028}
{"conformer": "4", "shape": "C4-C5-C6-C7 -77°; C5-C6-C7-C8 129°; C7-C8-C9-C10 42°", "delta_e_ev": 0.029}
{"conformer": "5", "shape": "C4-C5-C6-C7 -73°; C5-C6-C7-C8 123°; C7-C8-C9-C10 45°", "delta_e_ev": 0.029}

Cl/C=C\CC1CC1

{"conformer": "1", "shape": "C2-C3-C4-C5 113°; C3-C4-C5-C6 153°", "delta_e_ev": 0.000}
{"conformer": "2", "shape": "C2-C3-C4-C5 114°; C3-C4-C5-C6 -84°", "delta_e_ev": 0.000}
{"conformer": "3", "shape": "C2-C3-C4-C5 100°; C3-C4-C5-C6 32°", "delta_e_ev": 0.027}
{"conformer": "4", "shape": "C2-C3-C4-C5 14°; C3-C4-C5-C6 149°", "delta_e_ev": 0.139}